Distorted molecules: calculated positions (Å) and forces (kJ/mol/Å, ±0.9); atoms in the order of the SMILES, hydrogens last

S=C(NS)NOc1ccccc1

Energy above the relaxed shape: 46.5 kJ/mol

atom x y z Fx Fy Fz
S1 -0.220 -4.041 1.216 31.4 -249.2 -7.6
C2 -0.450 -2.511 0.974 -12.1 470.2 430.0
N3 -0.460 -1.515 2.081 25.5 -169.8 -146.7
S4 -0.125 -1.885 3.691 -10.4 -7.0 -50.4
N5 -0.606 -1.858 -0.183 -42.8 -26.0 -218.0
O6 -1.200 -0.583 -0.211 4.5 -27.8 28.7
C7 -0.333 0.406 -0.664 9.9 0.9 -0.5
C8 1.015 0.198 -0.911 -2.6 -0.2 0.5
C9 1.784 1.279 -1.337 0.9 0.4 -1.7
C10 1.219 2.535 -1.508 -0.6 -1.4 1.1
C11 -0.137 2.719 -1.249 1.0 -0.6 -0.6
C12 -0.921 1.655 -0.826 -2.4 -3.6 -0.2
H13 -0.803 -0.593 1.867 -5.1 -13.8 -0.6
H14 -1.227 -2.606 3.952 -3.2 0.7 11.7
H15 -1.078 -2.468 -0.836 6.2 25.8 -48.0
H16 1.449 -0.780 -0.778 0.7 1.3 1.0
H17 2.835 1.127 -1.535 -0.2 0.1 0.2
H18 1.826 3.365 -1.838 0.4 0.0 0.1
H19 -0.588 3.692 -1.379 -0.4 -0.4 0.2
H20 -1.976 1.774 -0.627 -0.7 0.5 0.8

OC[C@@H](c1ccccc1)c1ccc(Cl)cc1

Energy above the relaxed shape: 808.5 kJ/mol

atom x y z Fx Fy Fz
O1 -2.246 -1.455 -0.689 211.6 -118.1 -174.9
C2 -1.200 -1.166 -1.664 145.6 -286.3 10.2
C3 0.092 -0.418 -1.229 -670.9 66.6 778.5
C4 -0.563 0.968 -0.652 77.4 -145.4 -111.7
C5 -1.049 1.054 0.640 310.3 -565.9 -67.0
C6 -1.461 2.185 1.031 -472.7 889.5 381.1
C7 -1.705 3.411 0.227 493.8 -1108.0 -529.9
C8 -1.345 3.327 -1.153 55.0 -596.9 633.4
C9 -0.824 2.046 -1.443 200.2 -32.2 -477.1
C10 0.774 -1.093 0.043 405.0 422.2 -414.4
C11 2.143 -0.300 0.185 -260.6 -1312.6 876.4
C12 3.051 -1.032 1.210 -1731.3 -168.3 -786.0
C13 2.522 -2.114 1.858 128.6 -78.1 52.1
Cl14 3.560 -2.925 2.982 62.9 -1.2 55.9
C15 1.381 -2.764 1.643 -363.2 177.5 -393.6
C16 0.428 -2.285 0.584 731.6 214.3 361.2
H17 -2.487 -0.617 -0.417 -120.7 247.9 119.8
H18 -1.571 -0.759 -2.591 -40.4 24.7 -12.7
H19 -0.777 -2.181 -1.858 -70.4 42.1 -39.6
H20 0.646 -0.220 -2.002 329.5 79.1 -397.0
H21 -0.844 0.210 1.325 -48.2 60.7 -25.5
H22 -1.866 2.366 2.086 84.1 -61.7 -127.2
H23 -2.000 4.221 0.468 -391.4 952.6 424.8
H24 -1.451 3.897 -1.923 -79.0 403.1 -380.2
H25 -0.422 1.834 -2.548 -98.4 84.0 199.9
H26 2.336 0.452 -0.311 189.9 709.9 -459.3
H27 3.811 -0.750 1.448 1502.6 574.9 429.2
H28 1.180 -3.653 2.087 -51.1 -222.1 146.6
H29 -0.496 -2.517 0.450 -529.5 -252.4 -73.2

CC(C)(C)[SiH2]OCCC(=O)O

Energy above the relaxed shape: 142.2 kJ/mol

atom x y z Fx Fy Fz
C1 -1.566 -0.729 -0.968 -196.9 105.8 -64.6
C2 -1.195 -1.223 0.355 678.5 -339.1 -197.5
C3 0.357 -2.083 -0.123 -88.6 103.4 78.1
C4 -1.916 -2.371 0.885 -226.1 -30.0 70.2
Si5 -0.572 -0.079 1.588 -27.8 114.0 93.9
O6 0.564 1.027 1.146 -6.7 -26.4 -8.5
C7 0.276 2.190 0.392 -4.5 2.2 -6.3
C8 1.566 2.693 -0.211 -1.4 -1.0 -0.7
C9 2.090 1.750 -1.259 0.2 0.3 -1.2
O10 1.424 0.985 -1.908 -0.9 0.2 0.1
O11 3.419 1.878 -1.429 1.0 -0.3 0.3
H12 -2.476 -0.178 -0.720 -46.0 42.4 -86.8
H13 -1.838 -1.511 -1.682 7.8 -8.7 20.8
H14 -0.870 -0.055 -1.467 12.8 -7.6 33.5
H15 0.138 -2.858 -0.862 -42.6 19.0 9.7
H16 0.830 -2.565 0.735 -14.1 6.8 10.0
H17 1.072 -1.390 -0.567 -13.5 13.9 2.9
H18 -1.500 -2.859 1.770 16.2 29.3 -9.5
H19 -2.859 -1.900 1.168 -71.2 -69.4 40.3
H20 -2.145 -3.153 0.154 15.5 21.6 -8.3
H21 -1.831 0.631 1.926 5.3 34.2 34.6
H22 -0.026 -0.746 2.785 0.6 -10.4 -16.8
H23 -0.442 1.977 -0.404 2.2 1.0 3.0
H24 -0.150 2.955 1.045 0.2 -1.6 0.7
H25 1.407 3.658 -0.696 0.3 -0.4 0.8
H26 2.322 2.830 0.560 0.5 0.6 0.6
H27 3.664 1.267 -2.135 -0.6 0.1 0.3

N#CC/N=C/C=C/C(F)(F)F

Energy above the relaxed shape: 57.0 kJ/mol

atom x y z Fx Fy Fz
N1 0.275 -4.387 2.000 320.7 807.7 -71.5
C2 0.742 -3.211 1.895 -321.2 -810.2 72.2
C3 1.270 -1.845 1.799 -3.2 4.5 -1.0
N4 0.968 -1.282 0.493 1.0 1.3 -1.8
C5 0.276 -0.213 0.491 0.7 -2.6 -1.0
C6 -0.064 0.438 -0.767 0.2 -0.1 0.4
C7 -0.789 1.556 -0.798 0.8 -1.1 -1.9
C8 -1.153 2.253 -2.066 -0.5 2.2 -0.2
F9 -0.671 1.642 -3.147 0.0 0.2 0.0
F10 -2.482 2.330 -2.204 1.3 -0.1 0.4
F11 -0.686 3.509 -2.068 -0.8 -2.3 -0.3
H12 2.353 -1.895 1.911 3.6 -1.4 0.5
H13 0.863 -1.258 2.629 -0.5 -0.6 0.8
H14 -0.086 0.253 1.413 -1.2 1.3 1.6
H15 0.299 -0.027 -1.673 -0.3 0.1 -0.2
H16 -1.159 2.030 0.101 -0.5 1.0 1.8